Length of the C-C bond by substituent, calculated (gas phase)

substituent,molecule,length of the C-C bond (Å)
4-fluorophenyl,CNC(=O)Cc1ccc(F)cc1,1.527
methoxymethyl,CNC(=O)CCOC,1.519
cyano,CNC(=O)CC#N,1.531
hydroperoxy,CNC(=O)COO,1.520
methyl,CCC(=O)NC,1.516